Isomers (calculated, isolated molecules, 298.15 K, from a machine-learned potential, ±1.1 kJ/mol):

C6H11N3O:

isomer	ΔH relative to the lowest isomer listed (kJ/mol)
CO[C@H]1CCC[C@H]1N=[N+]=[N-]	0.0
CO[C@H]1CCC[C@@H]1N=[N+]=[N-]	0.0

C7H12:

isomer	ΔH relative to the lowest isomer listed (kJ/mol)
C=CC/C=C/CC	25.8
C/C=C/C1CCC1	38.5
C#CCCCCC	73.8
CC=C=CC(C)C	56.3
C=C(CC)C1CC1	46.2
C=C/C=C(/C)CC	0.0